A distorted molecule, calculated positions (Å), displacements from the relaxed shape (Å), forces (kcal/mol/Å, ±0.2) and work on the way back, half of force times distance (kcal/mol). Atoms in the order of the SMILES, hydrogens last

CC(=O)OC(=O)Cc1ccco1

atom x y z dx dy dz Fx Fy Fz work
C1 1.880 1.182 -1.320 -0.062 0.009 0.030 70.1 -40.3 -42.0 3.0
C2 1.262 -0.192 -1.332 -0.035 -0.018 0.012 2.5 46.7 -5.9 0.5
O3 1.783 -1.184 -0.966 -0.005 0.017 0.001 9.3 -34.2 8.1 0.3
O4 0.006 -0.119 -1.860 -0.028 -0.017 0.001 3.3 4.6 -9.5 0.1
C5 -0.841 -1.180 -1.662 0.003 -0.014 -0.009 -11.2 -5.1 4.9 0.0
O6 -1.503 -1.605 -2.555 -0.017 -0.035 0.013 2.9 1.5 -2.1 0.1
C7 -0.933 -1.628 -0.230 0.039 0.017 -0.008 -70.6 -26.9 8.0 1.6
C8 -0.911 -0.579 0.789 -0.043 -0.024 0.010 69.1 22.2 37.8 1.6
C9 0.082 -0.219 1.715 0.008 -0.008 0.023 -43.4 4.0 -29.4 0.5
C10 -0.403 1.015 2.297 -0.006 0.030 -0.028 48.5 -21.3 27.6 0.9
C11 -1.576 1.269 1.735 0.009 -0.005 -0.007 -13.8 21.1 0.4 0.1
O12 -1.862 0.356 0.811 0.029 0.010 0.015 -41.1 -10.8 -26.8 0.9
H13 1.917 1.588 -2.339 0.056 -0.030 0.000 -12.0 0.9 8.4 0.3
H14 2.971 1.096 -1.039 -0.010 0.017 0.016 -30.0 -2.4 -0.6 -0.1
H15 1.403 1.795 -0.653 -0.007 -0.020 -0.003 -31.0 37.2 33.1 0.3
H16 -1.947 -2.168 -0.115 -0.018 -0.011 0.042 34.3 14.5 -11.6 0.6
H17 -0.184 -2.357 -0.034 -0.007 0.009 0.008 15.4 -9.8 3.8 0.1
H18 0.991 -0.756 1.863 0.001 -0.013 -0.018 7.2 -1.7 5.1 0.0
H19 0.081 1.570 3.093 0.001 0.025 -0.015 -4.7 -1.4 -5.9 0.0
H20 -2.284 2.053 1.902 0.024 -0.001 0.019 -4.7 1.4 -3.3 0.1

Sum of the work: 10.8 kcal/mol. Energy above the relaxed shape: 10.8 kcal/mol